Tautomeric equilibria (calculated, gas phase, 298.15 K, ±0.02 eV)

tautomer A                  tautomer B                  ΔH (A to B) (eV)  ΔG (A to B) (eV)  B at equilibrium (%)
COC(O)=C1N=CC(N)=N1         COC(=O)c1nc(N)c[nH]1        -0.869            -0.899            >99
COC(=O)C1N=CC(=N)N1         COC(=O)c1nc(N)c[nH]1        -0.785            -0.787            >99
COC(O)=C1N=CC(=N)N1         COC(=O)c1nc(N)c[nH]1        -1.431            -1.422            >99
COC(=O)c1ncc(N)[nH]1        COC(=O)c1nc(N)c[nH]1        -0.104            -0.095            98
COC(=O)c1nc(N=C(C)O)c[nH]1  COC(=O)c1nc(NC(C)=O)c[nH]1  -0.263            -0.301            >99
COC(=O)c1ncc(NC(C)=O)[nH]1  COC(=O)c1nc(NC(C)=O)c[nH]1  -0.134            -0.132            >99
COC(=O)C1N=CC(NC(C)=O)=N1   COC(=O)c1nc(NC(C)=O)c[nH]1  -0.834            -0.826            >99
COC(O)=C1N=CC(NC(C)=O)=N1   COC(=O)c1nc(NC(C)=O)c[nH]1  -1.056            -1.065            >99
COC(O)=C1N=CC(=O)N1         COC(=O)c1nc(O)c[nH]1        -0.845            -0.836            >99
COC(=O)C1N=CC(O)=N1         COC(=O)c1nc(O)c[nH]1        -0.657            -0.655            >99
COC(=O)C1=NCC(O)=N1         COC(=O)c1nc(O)c[nH]1        -0.582            -0.578            >99
COC(O)=C1N=CC(O)=N1         COC(=O)c1nc(O)c[nH]1        -0.890            -0.917            >99
COC(=O)C1=NC(=S)CN1         COC(=O)c1nc(S)c[nH]1        -0.608            -0.624            >99
COC(=O)C1N=CC(=S)N1         COC(=O)c1nc(S)c[nH]1        -0.523            -0.557            >99
COC(=O)C1=NCC(=S)N1         COC(=O)c1nc(S)c[nH]1        -0.278            -0.318            >99
COC(=O)C1N=CC(S)=N1         COC(=O)c1nc(S)c[nH]1        -0.797            -0.823            >99
COc1cnc(-c2ccccc2)[nH]1     COc1c[nH]c(-c2ccccc2)n1     -0.114            -0.118            99
COc1cnc(Br)[nH]1            COc1c[nH]c(Br)n1            -0.101            -0.112            99
COc1cnc(C#N)[nH]1           COc1c[nH]c(C#N)n1           -0.104            -0.108            99
COC1=NC(C(=O)O)N=C1         COc1c[nH]c(C(=O)O)n1        -0.656            -0.648            >99
COc1cnc(C(=O)O)[nH]1        COc1c[nH]c(C(=O)O)n1        -0.077            -0.084            96
COC1=NC(=C(O)O)N=C1         COc1c[nH]c(C(=O)O)n1        -0.768            -0.784            >99
COc1cnc(C(C)(C)C)[nH]1      COc1c[nH]c(C(C)(C)C)n1      -0.099            -0.104            98
C=C(O)C1N=CC(OC)=N1         COc1c[nH]c(C(C)=O)n1        -1.109            -1.159            >99
C=C(O)c1nc(OC)c[nH]1        COc1c[nH]c(C(C)=O)n1        -0.559            -0.591            >99
COC1=NC(C(C)=O)N=C1         COc1c[nH]c(C(C)=O)n1        -0.688            -0.693            >99
C=C(O)c1ncc(OC)[nH]1        COc1c[nH]c(C(C)=O)n1        -0.631            -0.673            >99
COC1=CNC(=C(C)C)N1          COc1c[nH]c(C(C)C)n1         -1.262            -1.215            >99
COc1cnc(C(C)C)[nH]1         COc1c[nH]c(C(C)C)n1         -0.126            -0.133            >99
COc1cnc(C2CC2)[nH]1         COc1c[nH]c(C2CC2)n1         -0.097            -0.091            97